Effects of one substituent (computed, gas phase, 298.15 K, from a machine-learned potential, ±0.5 kcal/mol):

Bond dissociation enthalpy:

| substituent | molecule | product | bond dissociation enthalpy (kcal/mol) |
| --- | --- | --- | --- |
| benzyl | O=C(NCCl)c1cccc(Cc2ccccc2)c1 | O=C(N[CH]Cl)c1cccc(Cc2ccccc2)c1 + [H] | 94.3 |
| hydroxy | O=C(NCCl)c1cccc(O)c1 | O=C(N[CH]Cl)c1cccc(O)c1 + [H] | 94.3 |
| tert-butyl | CC(C)(C)c1cccc(C(=O)NCCl)c1 | CC(C)(C)c1cccc(C(=O)N[CH]Cl)c1 + [H] | 94.3 |
| ethyl | CCc1cccc(C(=O)NCCl)c1 | CCc1cccc(C(=O)N[CH]Cl)c1 + [H] | 94.3 |
| aminomethyl | NCc1cccc(C(=O)NCCl)c1 | NCc1cccc(C(=O)N[CH]Cl)c1 + [H] | 94.3 |
| ethynyl | C#Cc1cccc(C(=O)NCCl)c1 | C#Cc1cccc(C(=O)N[CH]Cl)c1 + [H] | 94.3 |
| methyl | Cc1cccc(C(=O)NCCl)c1 | Cc1cccc(C(=O)N[CH]Cl)c1 + [H] | 94.3 |
| amino | Nc1cccc(C(=O)NCCl)c1 | Nc1cccc(C(=O)N[CH]Cl)c1 + [H] | 94.3 |
| vinyl | C=Cc1cccc(C(=O)NCCl)c1 | C=Cc1cccc(C(=O)N[CH]Cl)c1 + [H] | 94.3 |
| fluoro | O=C(NCCl)c1cccc(F)c1 | O=C(N[CH]Cl)c1cccc(F)c1 + [H] | 94.3 |
| formyl | O=Cc1cccc(C(=O)NCCl)c1 | O=Cc1cccc(C(=O)N[CH]Cl)c1 + [H] | 94.3 |
| nitro | O=C(NCCl)c1cccc([N+](=O)[O-])c1 | O=C(N[CH]Cl)c1cccc([N+](=O)[O-])c1 + [H] | 94.4 |
| trifluoromethyl | O=C(NCCl)c1cccc(C(F)(F)F)c1 | O=C(N[CH]Cl)c1cccc(C(F)(F)F)c1 + [H] | 94.4 |
| cyano | N#Cc1cccc(C(=O)NCCl)c1 | N#Cc1cccc(C(=O)N[CH]Cl)c1 + [H] | 94.4 |
| bromo | O=C(NCCl)c1cccc(Br)c1 | O=C(N[CH]Cl)c1cccc(Br)c1 + [H] | 94.4 |
| H | O=C(NCCl)c1ccccc1 | O=C(N[CH]Cl)c1ccccc1 + [H] | 94.4 |
| chloro | O=C(NCCl)c1cccc(Cl)c1 | O=C(N[CH]Cl)c1cccc(Cl)c1 + [H] | 94.4 |
| hydroxymethyl | O=C(NCCl)c1cccc(CO)c1 | O=C(N[CH]Cl)c1cccc(CO)c1 + [H] | 94.5 |
| carbamoyl | NC(=O)c1cccc(C(=O)NCCl)c1 | NC(=O)c1cccc(C(=O)N[CH]Cl)c1 + [H] | 94.6 |
| acetoxy | CC(=O)Oc1cccc(C(=O)NCCl)c1 | CC(=O)Oc1cccc(C(=O)N[CH]Cl)c1 + [H] | 95.1 |

| substituent | molecule | product | bond dissociation enthalpy (kcal/mol) |
| --- | --- | --- | --- |
| cyclopropyl | CN(C)c1cccc(CC2CC2)c1 | CN(C)c1cc[c]c(CC2CC2)c1 + [H] | 113.5 |
| allyl | C=CCCc1cccc(N(C)C)c1 | C=CCCc1[c]ccc(N(C)C)c1 + [H] | 113.5 |
| ethyl | CCCc1cccc(N(C)C)c1 | CCCc1[c]ccc(N(C)C)c1 + [H] | 113.6 |
| H | Cc1cccc(N(C)C)c1 | Cc1[c]ccc(N(C)C)c1 + [H] | 113.6 |
| propargyl | C#CCCc1cccc(N(C)C)c1 | C#CCCc1[c]ccc(N(C)C)c1 + [H] | 113.7 |
| chloromethyl | CN(C)c1cccc(CCCl)c1 | CN(C)c1cc[c]c(CCCl)c1 + [H] | 113.8 |
| carbamoyl | CN(C)c1cccc(CC(N)=O)c1 | CN(C)c1cc[c]c(CC(N)=O)c1 + [H] | 113.9 |

Deprotonation enthalpy:

| substituent | molecule | product | deprotonation enthalpy (kcal/mol) |
| --- | --- | --- | --- |
| nitro | NC(=O)CS(=O)(=O)NC[N+](=O)[O-] | NC(=O)CS(=O)(=O)N[CH-][N+](=O)[O-] | 328.2 |
| formyl | NC(=O)CS(=O)(=O)NCC=O | NC(=O)CS(=O)(=O)N[CH-]C=O | 333.9 |
| acetyl | CC(=O)CNS(=O)(=O)CC(N)=O | CC(=O)[CH-]NS(=O)(=O)CC(N)=O | 340.6 |
| carboxy | NC(=O)CS(=O)(=O)NCC(=O)O | NC(=O)CS(=O)(=O)N[CH-]C(=O)O | 340.9 |
| cyano | N#CCNS(=O)(=O)CC(N)=O | N#C[CH-]NS(=O)(=O)CC(N)=O | 344.9 |
| methoxycarbonyl | COC(=O)CNS(=O)(=O)CC(N)=O | COC(=O)[CH-]NS(=O)(=O)CC(N)=O | 345.0 |
| methylsulfonyl | CS(=O)(=O)CNS(=O)(=O)CC(N)=O | CS(=O)(=O)[CH-]NS(=O)(=O)CC(N)=O | 345.3 |
| carbamoyl | NC(=O)CNS(=O)(=O)CC(N)=O | NC(=O)[CH-]NS(=O)(=O)CC(N)=O | 351.9 |